**Enthalpies of homolysis of CP(C)(=O)c1cccc(-c2ccco2)c1, computed (isolated molecules, 298.15 K, ±0.03 eV)**

bond	radicals formed	enthalpy of homolysis (eV)
C-P	[CH3] + C[P](=O)c1cccc(-c2ccco2)c1	3.708
C-P	C[P](C)=O + [c]1cccc(-c2ccco2)c1	4.235
C-C	CP(C)(=O)c1c[c]ccc1 + [c]1ccco1	5.558
C-H	[CH2]P(C)(=O)c1cccc(-c2ccco2)c1 + [H]	4.461
C-H	CP(C)(=O)c1[c]ccc(-c2ccco2)c1 + [H]	4.855
C-H	CP(C)(=O)c1c[c]cc(-c2ccco2)c1 + [H]	4.889
C-H	CP(C)(=O)c1cc[c]c(-c2ccco2)c1 + [H]	4.900
C-H	CP(C)(=O)c1cccc(-c2[c]cco2)c1 + [H]	5.200
C-H	CP(C)(=O)c1cccc(-c2c[c]co2)c1 + [H]	5.205
C-H	CP(C)(=O)c1cccc(-c2cc[c]o2)c1 + [H]	5.200
C-H	CP(C)(=O)c1[c]c(-c2ccco2)ccc1 + [H]	4.854